Distorted molecules: calculated positions (Å) and forces (meV/Å, ±9); atoms in the order of the SMILES, hydrogens last

# O=C(CC1CCC1)/N=C/[SiH3]

Energy above the relaxed shape: 8687 meV

23
positions, forces
O -0.533 -1.666 0.707 -23121 -13484 15245
C 0.231 -1.227 0.222 22892 14708 -15583
C 0.772 0.282 0.407 -2523 -3105 5181
C -0.130 1.097 1.510 2080 658 -13236
C 0.214 2.511 1.496 -4044 -2296 14495
C -1.271 2.752 1.706 -1350 3530 -9537
C -1.677 1.546 0.713 4745 785 6570
N 0.992 -1.919 -0.906 4555 3634 6242
C 0.304 -2.369 -1.764 5419 -3574 -5632
Si 1.236 -3.354 -3.074 1136 -2232 3167
H 0.816 0.725 -0.495 174 1763 -2891
H 1.717 0.119 0.839 1647 107 186
H -0.411 0.671 2.288 -1780 -3802 7127
H 0.568 2.981 0.805 4158 4591 -8016
H 0.721 2.859 2.628 -527 -742 -3361
H -1.789 3.693 1.178 1519 -1107 1387
H -1.768 2.677 2.531 -1949 -838 5413
H -2.377 0.896 1.044 -2507 -1744 435
H -1.459 1.645 -0.252 447 633 -3812
H -0.616 -2.325 -1.724 -9580 473 154
H 0.570 -4.695 -3.172 222 278 -38
H 2.738 -3.522 -2.654 -1454 157 -221
H 1.228 -2.777 -4.275 -161 1606 -3278

# CC(C)(C)[C@@H](O)/C=C\[N+](=O)[O-]

Energy above the relaxed shape: 6599 meV

24
positions, forces
C 0.096 1.715 1.560 2408 2397 591
C -0.269 0.319 1.105 -694 1693 -5321
C -1.810 0.300 0.813 3685 2736 -554
C 0.110 -0.779 1.983 2401 2704 3640
C 0.462 0.142 -0.501 -408 -2778 6675
O 1.825 0.165 -0.210 -2683 469 5991
C 0.096 -1.207 -0.980 2214 4679 -6895
C 0.156 -1.469 -2.316 969 1845 3056
N 0.816 -0.426 -3.200 -25978 -26800 -12444
O 1.492 0.234 -2.925 24047 24054 9425
O 0.341 -0.731 -4.418 1268 1574 1766
H -0.137 2.608 0.776 -72 -2292 1849
H 1.290 1.831 1.630 -2554 -435 185
H -0.347 1.948 2.626 755 -255 -2125
H -2.220 0.654 1.687 -1788 -68 1895
H -2.036 1.004 0.030 0 599 -239
H -1.991 -0.592 0.402 -1658 -3665 -635
H 1.223 -0.797 2.242 -1444 15 -517
H -0.416 -0.523 2.938 520 -315 -268
H -0.216 -1.712 1.780 -991 -2936 -1278
H 0.114 0.897 -1.077 -885 2438 -1770
H 2.234 0.173 -0.967 3849 86 -6216
H -0.303 -1.914 -0.492 -2767 -4909 4364
H -0.154 -2.384 -2.711 -194 -834 -1175

# C=C[C@@H](C=O)S/C=C/[C@H]1CO1

Energy above the relaxed shape: 306 meV

21
positions, forces
C -2.215 2.283 -1.713 -1016 420 1300
C -1.178 1.795 -1.066 226 -731 1858
C 0.093 1.396 -1.730 -400 608 611
C 1.311 2.000 -1.050 -74 -1362 -3689
O 1.349 2.420 0.034 -77 1355 3603
S 0.371 -0.374 -1.752 171 -885 186
C 0.347 -0.767 -0.030 19 663 373
C -0.110 -1.949 0.426 364 608 -1023
C -0.019 -2.279 1.841 -735 -887 1589
C 1.267 -2.476 2.569 -961 1070 -1211
O 0.449 -1.283 2.743 481 -466 -209
H -3.125 2.580 -1.183 365 -206 -241
H -2.180 2.451 -2.741 -9 238 -1570
H -1.245 1.619 0.049 202 263 -1418
H 0.076 1.666 -2.783 136 81 -95
H 2.198 1.945 -1.684 493 -6 -237
H 0.734 0.026 0.668 -385 -1019 -679
H -0.536 -2.696 -0.260 220 391 391
H -0.908 -2.821 2.247 810 328 -371
H 2.156 -2.301 1.971 46 -85 282
H 1.302 -3.125 3.408 125 -376 551

# CC(=O)CC[C@@H](N)C(N)=O

Energy above the relaxed shape: 1040 meV

22
positions, forces
C 3.067 -0.316 0.132 883 318 -956
C 1.891 0.175 -0.696 1114 -4397 1285
O 1.882 1.227 -1.190 -499 3889 -1753
C 0.758 -0.865 -0.907 512 281 1777
C -0.537 -0.086 -1.059 -2056 -1338 -3418
C -1.074 0.758 0.035 1502 411 2225
N -2.380 1.301 -0.229 644 -4677 -3005
C -0.967 0.000 1.408 -611 -805 -1749
N -2.143 -0.541 1.729 -2065 514 -719
O 0.061 -0.293 1.985 568 806 33
H 2.677 -0.395 1.128 154 21 744
H 3.988 0.366 0.043 -1589 -1026 229
H 3.302 -1.342 -0.206 103 425 204
H 0.778 -1.587 -0.026 -328 1088 -900
H 0.984 -1.511 -1.759 -82 437 -233
H -1.355 -0.816 -1.284 509 198 80
H -0.531 0.551 -2.042 394 -925 1771
H -0.368 1.537 0.131 976 1194 357
H -2.575 2.021 0.317 -971 3968 2681
H -2.427 1.537 -1.205 -263 266 -54
H -2.212 -1.068 2.565 -140 -398 466
H -2.981 -0.309 1.151 1249 -252 937

# C#CC[SiH2]N(C)C

Energy above the relaxed shape: 5868 meV

18
positions, forces
C 2.946 -0.964 0.146 -14153 6548 -13940
C 1.891 -0.537 -0.794 15795 -7055 14694
C 1.109 -0.161 -1.709 -5851 1641 -6449
Si -0.578 -0.670 -1.071 -24 -482 -1906
N -1.029 0.104 0.284 -1475 1077 4253
C -0.757 -0.304 1.588 6077 -6148 3881
C -1.466 1.434 0.483 -697 2062 1989
H 3.538 -1.282 0.778 5313 -2973 6094
H 1.216 0.865 -1.856 -449 2189 -305
H 1.183 -0.564 -2.718 362 -581 -152
H -1.521 -0.154 -2.063 -280 -280 -442
H -0.483 -2.111 -0.790 -146 26 -185
H -1.416 -0.400 2.458 -941 1019 -967
H -0.334 -1.429 1.627 -1437 1444 -789
H 0.347 -0.113 2.151 -2455 1305 -1677
H -1.811 1.766 -0.429 -1072 1355 -1914
H -2.345 1.630 1.335 2217 -975 -2178
H -0.586 2.058 0.779 -785 -176 -7

# CO/C=C\C(C)(C)C

Energy above the relaxed shape: 6060 meV

22
positions, forces
C -1.959 2.034 1.654 -17 1225 -260
O -1.069 1.028 1.166 -382 509 -976
C -1.279 0.785 -0.216 -14712 13911 12336
C -0.657 0.175 -0.921 14516 -14229 -15216
C 0.774 -0.700 -0.556 -5653 3295 4559
C 0.318 -1.595 0.591 273 -4273 -2674
C 1.581 0.338 0.154 10202 -8962 -14266
C 1.369 -1.439 -1.610 -2611 3920 -5217
H -1.822 2.193 2.737 6 -656 -495
H -1.817 3.080 1.214 153 -1475 111
H -2.974 1.718 1.406 -90 169 356
H -2.288 1.409 -0.705 2627 -1656 1799
H -0.858 -0.013 -2.023 -204 652 1594
H -0.149 -1.154 1.417 -699 904 862
H -0.432 -2.417 0.076 1773 1623 1688
H 1.275 -2.103 0.946 -1318 114 -216
H 1.270 0.770 0.820 -6226 7996 12385
H 2.032 0.924 -0.648 -449 1093 171
H 2.566 -0.206 0.379 -1152 525 692
H 2.125 -1.946 -1.281 4950 -2665 1803
H 1.661 -0.674 -2.456 -160 -1695 1356
H 0.722 -2.169 -2.040 -827 -329 -392

# [SiH3][C@@H]1C[C@H]1Oc1ccccc1

Energy above the relaxed shape: 11145 meV

23
positions, forces
Si -0.417 -3.111 0.117 -2398 -1241 -1906
C 0.577 -1.808 -0.493 6161 -350 9357
C 2.327 -1.892 0.048 -24928 -8690 25444
C 1.425 -0.819 0.495 -7979 -2584 3238
O 1.302 0.494 0.285 4247 1676 -1377
C 0.281 1.305 -0.102 -2333 -7570 4053
C -0.988 0.947 0.361 -189 -3548 -989
C -2.067 1.824 0.060 173 -4075 3084
C -1.775 3.073 -0.232 3018 -210 -2010
C -0.411 3.224 -0.632 -8103 13006 -380
C 0.547 2.468 -0.600 6637 -3266 -633
H -0.382 -4.385 -0.589 491 -320 -590
H -1.886 -2.912 0.025 -22 604 -7
H -0.203 -3.493 1.372 874 -721 3744
H 0.330 -1.666 -1.376 -892 2379 -8534
H 2.764 -1.668 -0.496 22773 10514 -27959
H 2.553 -2.660 0.724 273 -676 618
H 0.729 -1.016 1.615 2808 130 -2621
H -1.120 -0.274 0.705 89 4022 -882
H -2.973 1.424 0.449 -1169 282 -328
H -2.485 3.769 -0.474 -1387 1882 -136
H -0.169 4.375 -0.753 -410 -2222 -470
H 1.532 2.675 -0.772 2264 982 -718

# CP(C)(=O)c1cccc(C(=O)O)c1

Energy above the relaxed shape: 1013 meV

24
positions, forces
C 2.812 0.786 0.226 1339 -3023 -1857
P 1.613 0.217 1.441 64 -354 -117
C 0.945 1.721 2.171 72 79 -35
O 2.146 -0.751 2.419 -21 43 34
C 0.254 -0.476 0.472 -16 20 6
C -0.131 -1.789 0.746 13 -19 14
C -1.171 -2.380 0.036 10 29 -3
C -1.835 -1.665 -0.951 20 23 7
C -1.453 -0.352 -1.229 -18 -1 -22
C -2.125 0.461 -2.273 8 -11 34
O -1.831 1.597 -2.548 5 22 -12
O -3.117 -0.200 -2.900 -4 -6 -6
C -0.413 0.241 -0.519 7 -25 11
H 3.324 -0.336 -0.467 -1663 3643 2263
H 2.362 1.477 -0.487 87 -188 -176
H 3.628 1.286 0.747 147 -204 -127
H 0.158 1.449 2.871 0 -26 0
H 1.741 2.230 2.713 -18 0 -5
H 0.539 2.388 1.412 -7 6 9
H 0.399 -2.331 1.519 -4 7 -6
H -1.463 -3.396 0.254 -5 -19 4
H -2.643 -2.114 -1.507 -16 -8 -14
H -3.477 0.418 -3.548 0 -6 3
H -0.146 1.260 -0.764 1 20 -5